Effects of one substituent (computed, isolated molecules, 298.15 K, ±0.02 eV):

Deprotonation enthalpy

| substituent | molecule | product | deprotonation enthalpy (eV) |
| --- | --- | --- | --- |
| formyl | O=CC1CCN(F)CC1 | O=C[C-]1CCN(F)CC1 | 15.404 |
| carboxy | O=C(O)C1CCN(F)CC1 | O=C(O)[C-]1CCN(F)CC1 | 15.625 |
| methylsulfonyl | CS(=O)(=O)C1CCN(F)CC1 | CS(=O)(=O)[C-]1CCN(F)CC1 | 15.657 |
| methoxycarbonyl | COC(=O)C1CCN(F)CC1 | COC(=O)[C-]1CCN(F)CC1 | 15.753 |
| cyano | N#CC1CCN(F)CC1 | N#C[C-]1CCN(F)CC1 | 15.898 |

Oxidation of the sulfur atom with hydrogen peroxide with OO

| substituent | molecule | product | reaction enthalpy (eV) |
| --- | --- | --- | --- |
| 2-thienyl | O=C(CS)SCc1cccs1 | O=C(CS)S(=O)Cc1cccs1 + O | -1.927 |
| carboxymethyl | O=C(O)CCSC(=O)CS | O=C(O)CCS(=O)C(=O)CS + O | -1.877 |
| fluoromethyl | O=C(CS)SCCF | O=C(CS)S(=O)CCF + O | -1.874 |
| ethyl | CCCSC(=O)CS | CCCS(=O)C(=O)CS + O | -1.836 |
| H | CSC(=O)CS | CS(=O)C(=O)CS + O | -1.826 |

Proton affinity

| substituent | molecule | product | proton affinity (eV) |
| --- | --- | --- | --- |
| methoxycarbonyl | COC(=O)N1CCOC(S)C1 | COC(=O)N1CC[OH+]C(S)C1 | 8.351 |
| methylsulfonyl | CS(=O)(=O)N1CCOC(S)C1 | CS(=O)(=O)N1CC[OH+]C(S)C1 | 8.422 |
| methylthio | CSN1CCOC(S)C1 | CSN1CC[OH+]C(S)C1 | 8.432 |
| cyclopropyl | SC1CN(C2CC2)CCO1 | SC1CN(C2CC2)CC[OH+]1 | 8.597 |
| benzyl | SC1CN(Cc2ccccc2)CCO1 | SC1CN(Cc2ccccc2)CC[OH+]1 | 8.610 |